Relaxed molecules: computed positions (Å); atoms in the order of the SMILES, hydrogens last

20
C9H10S
C -2.167 -1.757 -0.930
C -1.097 -0.994 -0.671
C -0.147 -1.242 0.408
C -0.242 -2.549 1.140
C 0.818 -0.357 0.745
C 1.002 0.987 0.214
C 0.080 1.935 -0.161
C 0.672 3.155 -0.585
C 2.036 3.124 -0.520
S 2.603 1.618 0.054
H -2.427 -2.610 -0.320
H -2.814 -1.535 -1.766
H -0.890 -0.149 -1.315
H 0.567 -2.649 1.861
H -1.187 -2.622 1.681
H -0.201 -3.389 0.446
H 1.535 -0.663 1.498
H -0.984 1.774 -0.092
H 0.111 4.017 -0.909
H 2.732 3.904 -0.777

Bonds of each atom but hydrogen, with their lengths:
C1: C2 1.339, H11 1.080, H12 1.080
C2: C1 1.339, C3 1.459, H13 1.082
C3: C2 1.459, C4 1.501, C5 1.352
C4: C3 1.501, H14 1.088, H15 1.091, H16 1.090
C5: C3 1.352, C6 1.457, H17 1.084
C6: C5 1.457, C7 1.375, S10 1.728
C7: C6 1.375, C8 1.421, H18 1.078
C8: C7 1.421, C9 1.366, H19 1.078
C9: C8 1.366, S10 1.709, H20 1.077
S10: C6 1.728, C9 1.709

Double bonds: C1=C2, C3=C5
Aromatic bonds: C6:C7, C6:S10, C7:C8, C8:C9, C9:S10

SMILES: C=C/C(C)=C\c1cccs1

---

30
C12H15NOS
C -2.336 2.262 -1.653
C -2.997 1.143 -1.357
C -2.855 0.399 -0.073
C -4.207 0.181 0.617
N -4.874 1.402 1.042
S -2.139 -1.257 -0.374
C -0.579 -0.813 -1.032
C 0.535 -1.242 -0.436
O 1.749 -1.094 -1.039
C 2.842 -0.977 -0.213
C 2.761 -0.430 1.062
C 3.922 -0.319 1.825
C 5.145 -0.737 1.318
C 5.209 -1.270 0.032
C 4.062 -1.394 -0.736
H -1.641 2.703 -0.951
H -2.470 2.761 -2.602
H -3.680 0.705 -2.079
H -2.182 0.933 0.601
H -4.064 -0.456 1.490
H -4.868 -0.357 -0.066
H -4.974 2.039 0.262
H -4.319 1.881 1.737
H -0.533 -0.261 -1.961
H 0.529 -1.781 0.503
H 1.815 -0.078 1.447
H 3.861 0.106 2.817
H 6.040 -0.644 1.914
H 6.157 -1.596 -0.371
H 4.089 -1.810 -1.732

Bonds of each atom but hydrogen, with their lengths:
C1: C2 1.333, H16 1.082, H17 1.081
C2: C1 1.333, C3 1.491, H18 1.086
C3: C2 1.491, C4 1.533, S6 1.829, H19 1.092
C4: C3 1.533, N5 1.455, H20 1.090, H21 1.092
N5: C4 1.455, H22 1.012, H23 1.010
S6: C3 1.829, C7 1.750
C7: S6 1.750, C8 1.334, H24 1.082
C8: C7 1.334, O9 1.364, H25 1.083
O9: C8 1.364, C10 1.375
C10: O9 1.375, C11 1.390, C15 1.391
C11: C10 1.390, C12 1.394, H26 1.080
C12: C11 1.394, C13 1.388, H27 1.081
C13: C12 1.388, C14 1.394, H28 1.079
C14: C13 1.394, C15 1.386, H29 1.080
C15: C10 1.391, C14 1.386, H30 1.080

Double bonds: C1=C2, C7=C8
Aromatic bonds: C10:C11, C10:C15, C11:C12, C12:C13, C13:C14, C14:C15

SMILES: C=C[C@@H](CN)S/C=C/Oc1ccccc1

---

22
C10H11N
C 0.816 3.290 1.507
C 0.500 1.909 1.007
C -0.808 1.427 1.014
C -1.098 0.137 0.583
C -0.087 -0.707 0.129
C -0.406 -2.082 -0.387
C -0.695 -2.046 -1.895
C -1.009 -3.375 -2.419
N -1.255 -4.438 -2.800
C 1.222 -0.227 0.119
C 1.509 1.062 0.551
H -0.014 3.971 1.326
H 1.007 3.280 2.580
H 1.700 3.692 1.016
H -1.608 2.066 1.363
H -2.120 -0.217 0.603
H -1.275 -2.488 0.130
H 0.427 -2.760 -0.202
H -1.533 -1.382 -2.102
H 0.169 -1.655 -2.433
H 2.023 -0.868 -0.226
H 2.532 1.414 0.537

Bonds of each atom but hydrogen, with their lengths:
C1: C2 1.502, H12 1.089, H13 1.090, H14 1.088
C2: C1 1.502, C3 1.394, C11 1.394
C3: C2 1.394, C4 1.391, H15 1.082
C4: C3 1.391, C5 1.393, H16 1.082
C5: C4 1.393, C6 1.503, C10 1.394
C6: C5 1.503, C7 1.536, H17 1.090, H18 1.090
C7: C6 1.536, C8 1.463, H19 1.089, H20 1.090
C8: C7 1.463, N9 1.156
N9: C8 1.156
C10: C5 1.394, C11 1.389, H21 1.082
C11: C2 1.394, C10 1.389, H22 1.082

Triple bond: C8#N9
Aromatic bonds: C2:C3, C2:C11, C3:C4, C4:C5, C5:C10, C10:C11

SMILES: Cc1ccc(CCC#N)cc1

---

23
C8H12N2S
C 0.365 -1.881 3.000
S -0.200 -1.798 1.295
C 0.134 -0.104 0.946
N 0.624 0.661 1.910
C 0.795 1.967 1.657
C 0.472 2.550 0.449
C -0.019 1.735 -0.572
C -0.176 0.376 -0.349
N -0.663 -0.535 -1.313
C 0.383 -1.376 -1.891
C -1.481 0.052 -2.356
H 1.422 -1.645 3.067
H -0.197 -1.195 3.623
H 0.187 -2.907 3.315
H 1.193 2.556 2.473
H 0.606 3.610 0.297
H -0.270 2.160 -1.533
H 0.994 -1.809 -1.104
H -0.082 -2.186 -2.450
H 1.028 -0.803 -2.570
H -0.904 0.659 -3.066
H -1.954 -0.754 -2.916
H -2.259 0.670 -1.914

Bonds of each atom but hydrogen, with their lengths:
C1: S2 1.798, H12 1.085, H13 1.084, H14 1.088
S2: C1 1.798, C3 1.762
C3: S2 1.762, N4 1.325, C8 1.415
N4: C3 1.325, C5 1.341
C5: N4 1.341, C6 1.380, H15 1.082
C6: C5 1.380, C7 1.396, H16 1.079
C7: C6 1.396, C8 1.386, H17 1.080
C8: C3 1.415, C7 1.386, N9 1.413
N9: C8 1.413, C10 1.461, C11 1.450
C10: N9 1.461, H18 1.086, H19 1.088, H20 1.098
C11: N9 1.450, H21 1.098, H22 1.089, H23 1.087

Aromatic bonds: C3:N4, C3:C8, N4:C5, C5:C6, C6:C7, C7:C8

SMILES: CSc1ncccc1N(C)C

---

25
C11H12S2
C 2.129 -1.642 0.960
S 1.768 -1.083 2.628
C 0.139 -0.516 2.461
C -0.644 -0.580 1.368
C -1.961 0.006 1.332
C -2.744 0.115 0.237
C -2.458 -0.357 -1.117
C -1.353 -0.235 -1.883
C -0.121 0.493 -1.627
C 0.183 1.492 -0.732
C 1.523 1.942 -0.835
C 2.231 1.280 -1.801
S 1.262 0.117 -2.593
H 3.163 -1.976 0.969
H 1.485 -2.474 0.681
H 2.014 -0.822 0.252
H -0.225 -0.043 3.365
H -0.285 -1.055 0.466
H -2.350 0.386 2.270
H -3.742 0.513 0.382
H -3.291 -0.866 -1.591
H -1.391 -0.723 -2.851
H -0.535 1.886 -0.032
H 1.946 2.723 -0.221
H 3.259 1.420 -2.089

Bonds of each atom but hydrogen, with their lengths:
C1: S2 1.796, H14 1.087, H15 1.088, H16 1.089
S2: C1 1.796, C3 1.733
C3: S2 1.733, C4 1.346, H17 1.083
C4: C3 1.346, C5 1.442, H18 1.081
C5: C4 1.442, C6 1.351, H19 1.084
C6: C5 1.351, C7 1.462, H20 1.084
C7: C6 1.462, C8 1.350, H21 1.085
C8: C7 1.350, C9 1.454, H22 1.085
C9: C8 1.454, C10 1.375, S13 1.728
C10: C9 1.375, C11 1.417, H23 1.077
C11: C10 1.417, C12 1.368, H24 1.080
C12: C11 1.368, S13 1.708, H25 1.077
S13: C9 1.728, C12 1.708

Double bonds: C3=C4, C5=C6, C7=C8
Aromatic bonds: C9:C10, C9:S13, C10:C11, C11:C12, C12:S13

SMILES: CS/C=C/C=C\C=C/c1cccs1

---

24
C9H9FN2O3
C -3.914 1.696 2.480
O -3.110 0.509 2.502
C -2.121 0.498 1.604
O -1.892 1.401 0.827
N -1.423 -0.672 1.702
C -0.305 -1.106 0.958
O 0.167 -2.193 1.213
N 0.117 -0.227 0.022
C 1.206 -0.385 -0.854
C 1.451 0.668 -1.738
C 2.502 0.605 -2.640
C 3.301 -0.523 -2.646
F 4.321 -0.593 -3.520
C 3.080 -1.576 -1.782
C 2.026 -1.513 -0.877
H -4.655 1.551 3.256
H -4.389 1.811 1.510
H -3.302 2.568 2.690
H -1.726 -1.339 2.391
H -0.415 0.632 -0.035
H 0.812 1.541 -1.719
H 2.701 1.412 -3.330
H 3.727 -2.441 -1.816
H 1.838 -2.326 -0.197

Bonds of each atom but hydrogen, with their lengths:
C1: O2 1.434, H16 1.083, H17 1.086, H18 1.086
O2: C1 1.434, C3 1.336
C3: O2 1.336, O4 1.213, N5 1.366
O4: C3 1.213
N5: C3 1.366, C6 1.411, H19 1.006
C6: N5 1.411, O7 1.212, N8 1.352
O7: C6 1.212
N8: C6 1.352, C9 1.407, H20 1.012
C9: N8 1.407, C10 1.397, C15 1.395
C10: C9 1.397, C11 1.386, H21 1.082
C11: C10 1.386, C12 1.382, H22 1.080
C12: C11 1.382, F13 1.345, C14 1.380
F13: C12 1.345
C14: C12 1.380, C15 1.391, H23 1.081
C15: C9 1.395, C14 1.391, H24 1.076

Double bonds: C3=O4, C6=O7
Aromatic bonds: C9:C10, C9:C15, C10:C11, C11:C12, C12:C14, C14:C15

SMILES: COC(=O)NC(=O)Nc1ccc(F)cc1

---

21
C6H11ClO2S
C -1.209 1.257 2.051
S -0.722 -0.466 2.162
O -1.863 -1.258 1.630
C 0.561 -0.441 0.876
C -0.004 -0.440 -0.546
C -0.396 -1.839 -0.996
Cl 1.029 -2.920 -1.160
C 0.968 0.208 -1.523
C 1.123 1.690 -1.348
O 0.513 2.351 -0.540
H -1.505 1.502 1.034
H -0.377 1.884 2.364
H -2.047 1.372 2.733
H 1.172 0.439 1.078
H 1.169 -1.330 1.041
H -0.933 0.136 -0.558
H -0.865 -1.811 -1.976
H -1.063 -2.299 -0.276
H 1.960 -0.249 -1.462
H 0.644 0.044 -2.557
H 1.848 2.173 -2.027

Bonds of each atom but hydrogen, with their lengths:
C1: S2 1.794, H11 1.087, H12 1.088, H13 1.087
S2: C1 1.794, O3 1.487, C4 1.817
O3: S2 1.487
C4: S2 1.817, C5 1.530, H14 1.090, H15 1.090
C5: C4 1.530, C6 1.521, C8 1.523, H16 1.093
C6: C5 1.521, Cl7 1.796, H17 1.087, H18 1.084
Cl7: C6 1.796
C8: C5 1.523, C9 1.500, H19 1.094, H20 1.096
C9: C8 1.500, O10 1.209, H21 1.105
O10: C9 1.209

Double bonds: S2=O3, C9=O10

SMILES: C[S@@](=O)C[C@H](CCl)CC=O

---

19
C6H10O2S
C -1.759 -2.219 -1.756
C -1.118 -2.072 -0.599
C -1.350 -0.912 0.304
O -0.083 -0.239 0.461
C -0.034 0.846 1.243
S -1.301 1.469 2.054
C 1.351 1.426 1.232
C 1.803 1.825 -0.176
O 2.169 0.726 -0.983
H -2.471 -1.480 -2.097
H -1.593 -3.081 -2.386
H -0.404 -2.815 -0.265
H -2.074 -0.211 -0.110
H -1.694 -1.214 1.294
H 1.358 2.294 1.884
H 2.051 0.682 1.619
H 1.021 2.423 -0.653
H 2.693 2.445 -0.091
H 1.435 0.106 -0.976

Bonds of each atom but hydrogen, with their lengths:
C1: C2 1.331, H10 1.081, H11 1.081
C2: C1 1.331, C3 1.488, H12 1.083
C3: C2 1.488, O4 1.443, H13 1.089, H14 1.091
O4: C3 1.443, C5 1.338
C5: O4 1.338, S6 1.628, C7 1.502
S6: C5 1.628
C7: C5 1.502, C8 1.532, H15 1.086, H16 1.092
C8: C7 1.532, O9 1.412, H17 1.094, H18 1.088
O9: C8 1.412, H19 0.961

Double bonds: C1=C2, C5=S6

SMILES: C=CCOC(=S)CCO